**Enthalpies of isomers, computed (gas phase, 298.15 K, from a machine-learned potential, ±1.1 kJ/mol)**

C15H20O:

isomer	enthalpy above the lowest of these (kJ/mol)
CC(C)(C)[C@H]1CC[C@@H](c2ccccc2)C1=O	0
CC(C)(C)[C@H]1CC[C@H](c2ccccc2)C1=O	0

C11H25N2O2PS:

isomer	enthalpy above the lowest of these (kJ/mol)
C[C@H]1CC[C@@H]([P@](C)[C@@H](NN)S(C)(=O)=O)[C@@H](C)C1	0
C[C@H]1CC[C@@H]([P@](C)[C@@H](NN)S(C)(=O)=O)[C@H](C)C1	6
C[C@H]1CC[C@H]([P@@](C)[C@@H](NN)S(C)(=O)=O)[C@H](C)C1	7
C[C@H]1CC[C@@H]([P@](C)[C@H](NN)S(C)(=O)=O)[C@H](C)C1	22

C7H12NO3P:

isomer	enthalpy above the lowest of these (kJ/mol)
CP(C)[C@H]1COC(=O)[C@@H]1C(N)=O	0
CP(C)[C@H]1COC(=O)[C@H]1C(N)=O	15